Conformers, computed (isolated molecules, atoms numbered as in the SMILES, hydrogens last, machine-learned potential, ±0.1 kcal/mol)

**CC(=O)Nc1cccc(NC(=O)CCO)c1**

| conformer | shape | energy above the lowest (kcal/mol) |
| --- | --- | --- |
| 1 | C1-C2-N4-C5 177°; C2-N4-C5-C6 -179°; C8-C9-N10-C11 2°; C9-N10-C11-O12 -1°; N10-C11-C13-C14 172°; hydrogen bond O15-H···O12 2.10 Å | 0.00 |
| 2 | C1-C2-N4-C5 -178°; C2-N4-C5-C6 -3°; C8-C9-N10-C11 -177°; C9-N10-C11-O12 -2°; N10-C11-C13-C14 172°; hydrogen bond O15-H···O12 2.10 Å | 0.29 |
| 3 | C1-C2-N4-C5 176°; C2-N4-C5-C6 -174°; C8-C9-N10-C11 1°; C9-N10-C11-O12 -1°; N10-C11-C13-C14 -43°; hydrogen bond N10-H···O15 1.97 Å | 1.03 |
| 4 | C1-C2-N4-C5 177°; C2-N4-C5-C6 -178°; C8-C9-N10-C11 0°; C9-N10-C11-O12 0°; N10-C11-C13-C14 180° | 3.22 |
| 5 | C1-C2-N4-C5 176°; C2-N4-C5-C6 -175°; C8-C9-N10-C11 -179°; C9-N10-C11-O12 -1°; N10-C11-C13-C14 -47°; hydrogen bond N10-H···O15 2.00 Å | 3.62 |

**CC(=O)Nc1cccc(NC(=O)CN(C)C)c1**

| conformer | shape | energy above the lowest (kcal/mol) |
| --- | --- | --- |
| 1 | C1-C2-N4-C5 177°; C2-N4-C5-C6 2°; C8-C9-N10-C11 180°; C9-N10-C11-O12 1°; N10-C11-C13-N14 25°; hydrogen bond N10-H···N14 2.15 Å | 0.00 |
| 2 | C1-C2-N4-C5 177°; C2-N4-C5-C6 -177°; C8-C9-N10-C11 0°; C9-N10-C11-O12 -1°; N10-C11-C13-N14 -24°; hydrogen bond N10-H···N14 2.13 Å | 0.27 |
| 3 | C1-C2-N4-C5 -177°; C2-N4-C5-C6 -3°; C8-C9-N10-C11 -1°; C9-N10-C11-O12 1°; N10-C11-C13-N14 25°; hydrogen bond N10-H···N14 2.13 Å | 1.77 |
| 4 | C1-C2-N4-C5 -1°; C2-N4-C5-C6 -141°; C8-C9-N10-C11 173°; C9-N10-C11-O12 1°; N10-C11-C13-N14 -24°; hydrogen bond N10-H···N14 2.13 Å | 2.43 |
| 5 | C1-C2-N4-C5 177°; C2-N4-C5-C6 -174°; C8-C9-N10-C11 -177°; C9-N10-C11-O12 -2°; N10-C11-C13-N14 -26°; hydrogen bond N10-H···N14 2.14 Å | 2.70 |